# Computed electron affinities of radicals (gas phase, 298.15 K, machine-learned potential, ±0.02 eV)

radical: anion; electron affinity (eV)
[CH2]C(=O)OC1CCC(Oc2ccccc2)CC1: [CH2-]C(=O)OC1CCC(Oc2ccccc2)CC1; 1.946
CCc1cccc2cc(C[O])[nH]c12: CCc1cccc2cc(C[O-])[nH]c12; 2.622
C=CC[CH]C(=O)OC(=O)CCCO: C=CC[CH-]C(=O)OC(=O)CCCO; 2.643
C=CCCC(=O)OC(=O)[CH]CCO: C=CCCC(=O)OC(=O)[CH-]CCO; 2.728
CCc1cccc2c1[N]C(CO)=C2: CCc1cccc2cc(CO)[n-]c12; 2.755